Isomers of C9H13NO2, computed (isolated molecules, 298.15 K, machine-learned potential, ±0.5 kcal/mol):

| isomer | enthalpy above the lowest of these (kcal/mol) |
| --- | --- |
| CCOCOCc1ccncc1 | 8.7 |
| CC#CCN(C=O)CCC(C)=O | 22.7 |
| CCCN(C=O)Cc1ccco1 | 0.0 |
| COCOCc1ccc(N)cc1 | 4.6 |